Proton affinities of CS(=O)(=O)c1cocc1[N+](=O)[O-] (calculated, isolated molecules, 298.15 K, ±2 kJ/mol)

| ion formed | atom | proton affinity (kJ/mol) |
| --- | --- | --- |
| CS(=O)(=[OH+])c1cocc1[N+](=O)[O-] | O | 801.8 |